Geometry (computed, gas phase, Å, at the energy minimum):

9
C2H4N2O
N 1.36 0.07 1.25
H -0.86 -0.29 -2.10
O -0.02 -0.83 -0.34
C -0.72 0.14 -1.12
H -0.14 1.06 -1.19
C 0.20 -0.42 0.95
H -1.69 0.36 -0.67
N 2.39 0.50 1.48
H -0.51 -0.59 1.74

Structure: COC=[N+]=[N-]

27
C12H10F3NO
C -0.36 -0.94 -0.98
C -0.42 2.71 -1.11
C -0.09 -3.56 -0.09
C -1.20 -3.19 -0.85
N -0.52 0.37 -1.47
F 1.29 -5.36 0.51
C 0.23 3.81 1.06
H 1.73 4.69 2.41
F -0.64 -5.84 -0.30
H 1.76 -2.93 0.78
C -0.19 3.80 -0.35
H 1.43 5.65 0.87
H 0.25 2.87 1.60
H -0.71 2.83 -2.14
C 1.10 4.88 1.56
H -2.17 -1.59 -1.91
C 0.89 -2.63 0.21
H -0.04 1.15 0.39
H -1.96 -3.92 -1.09
H 1.54 -0.60 -0.03
H -0.31 4.78 -0.79
C 0.76 -1.32 -0.24
C 0.02 -4.95 0.44
O -0.30 4.90 1.83
F -0.48 -5.05 1.69
C -1.32 -1.89 -1.31
C -0.30 1.34 -0.66

Structure: FC(F)(F)c1ccc(/N=C/C=C\[C@H]2CO2)cc1

27
C12H10F3NO
H 1.06 0.40 0.05
C 0.91 1.17 -0.69
H -0.29 1.71 -2.43
C 1.73 3.36 -1.63
N -1.09 0.09 -1.58
C -1.27 -2.76 1.49
H -1.86 -1.15 2.76
C -0.83 -2.19 -0.81
F -1.80 -4.96 2.12
H 1.85 5.56 -1.63
H -0.57 -2.47 -1.82
H 2.60 2.22 -0.02
H -1.72 0.55 0.97
C 1.77 2.21 -0.72
C -1.56 -1.44 1.77
C -1.48 -0.48 0.76
C -0.90 -3.14 0.20
F -0.09 -4.06 3.05
C -0.21 1.01 -1.61
C 2.25 4.66 -1.19
C -1.10 -0.85 -0.53
F -2.07 -3.42 3.60
C -1.31 -3.80 2.57
O 3.01 3.84 -2.06
H 2.65 4.75 -0.18
H 0.98 3.37 -2.41
H -0.68 -4.17 -0.02

Structure: FC(F)(F)c1ccc(/N=C\C=C/[C@H]2CO2)cc1